Calculated interaction energies of CC#CC(C)C and C (methane), C···C (isolated molecules, molecules kept rigid in the shapes that they have in contact, zero with the same shapes far apart, ±0.1 kcal/mol)

distance (Å): interaction energy (kcal/mol)
- 3.54: -0.7
- 3.74: -1.3
- 3.94: -1.4
- 4.14: -1.4
- 4.34: -1.2
- 4.64: -0.9
- 4.94: -0.7
- 5.44: -0.4
- 5.94: -0.2
- 6.94: -0.1
- 7.94: 0.0
- 9.94: 0.0